Electron affinities of radicals, computed (isolated molecules, 298.15 K, ±3 kJ/mol):

radical: anion, electron affinity (kJ/mol)
CC(=O)C[Si](C)(CN[NH])C1CCCNC1: CC(=O)C[Si](C)(CN[NH-])C1CCCNC1, 50.0
CC(=O)C[Si](C)(C[N]N)C1CCCNC1: CC(=O)C[Si](C)(C[N-]N)C1CCCNC1, 59.9
CC(=O)C[Si](C)(CNN)C1CCC[N]C1: CC(=O)C[Si](C)(CNN)C1CCC[N-]C1, 104.9
[CH2]C(=O)C[Si](C)(CNN)C1CCCNC1: [CH2-]C(=O)C[Si](C)(CNN)C1CCCNC1, 220.7
CC(=O)[CH][Si](C)(CNN)C1CCCNC1: CC(=O)[CH-][Si](C)(CNN)C1CCCNC1, 229.2